Calculated conformers (gas phase, atoms numbered as in the SMILES, hydrogens last, ±0.1 kcal/mol)

C#C[C@@H]1CSCC[C@]1(SC[C@]1(Cl)CCN[C@@H]1C#N)C(N)=O

conformer: shape, relative energy (kcal/mol)
- 1: C7-C8-S9-C10 -71°; C8-S9-C10-C11 -174°; S9-C10-C11-Cl12 -66°; C7-C8-C19-N20 179°; C8-C19-N20-H38 -172°; C2 on C3 axial; S9 on C8 axial; C19 on C8 equatorial, 0.00
- 2: C7-C8-S9-C10 -51°; C8-S9-C10-C11 -137°; S9-C10-C11-Cl12 -55°; C7-C8-C19-N20 -144°; C8-C19-N20-H38 -9°; C2 on C3 axial; S9 on C8 axial; C19 on C8 equatorial; hydrogen bond N15-H···O21 2.14 Å, 1.92
- 3: C7-C8-S9-C10 -84°; C8-S9-C10-C11 160°; S9-C10-C11-Cl12 178°; C7-C8-C19-N20 4°; C8-C19-N20-H38 -173°; C2 on C3 axial; S9 on C8 axial; C19 on C8 equatorial, 2.41
- 4: C7-C8-S9-C10 -156°; C8-S9-C10-C11 -166°; S9-C10-C11-Cl12 72°; C7-C8-C19-N20 57°; C8-C19-N20-H38 172°; C2 on C3 equatorial; S9 on C8 equatorial; C19 on C8 axial, 2.97
- 5: C7-C8-S9-C10 -67°; C8-S9-C10-C11 -163°; S9-C10-C11-Cl12 70°; C7-C8-C19-N20 173°; C8-C19-N20-H38 -174°; C2 on C3 axial; S9 on C8 axial; C19 on C8 equatorial, 4.08

COc1ncc2cncnc2c1[Si](C)(C)CC(F)(F)F

- 1: C1-O2-C3-N4 -1°; C11-C12-Si13-C14 -61°; C12-Si13-C16-C17 55°; Si13-C16-C17-F18 58°, 0.00
- 2: C1-O2-C3-N4 1°; C11-C12-Si13-C14 179°; C12-Si13-C16-C17 -178°; Si13-C16-C17-F18 -57°, 0.53
- 3: C1-O2-C3-N4 -6°; C11-C12-Si13-C14 8°; C12-Si13-C16-C17 -50°; Si13-C16-C17-F18 -172°, 0.69
- 4: C1-O2-C3-N4 -7°; C11-C12-Si13-C14 53°; C12-Si13-C16-C17 -77°; Si13-C16-C17-F18 45°, 0.83
- 5: C1-O2-C3-N4 0°; C11-C12-Si13-C14 61°; C12-Si13-C16-C17 -179°; Si13-C16-C17-F18 -60°, 0.91

CSc1ccc(C(F)(F)S)cc1

- 1: C1-S2-C3-C4 -1°; C5-C6-C7-F8 137°; C6-C7-S10-H18 -178°, 0.00
- 2: C1-S2-C3-C4 0°; C5-C6-C7-F8 43°; C6-C7-S10-H18 179°, 0.03
- 3: C1-S2-C3-C4 -1°; C5-C6-C7-F8 132°; C6-C7-S10-H18 44°, 0.92
- 4: C1-S2-C3-C4 0°; C5-C6-C7-F8 46°; C6-C7-S10-H18 -44°, 0.99